## Geometry and vibrations of ONc1c(/N=N/c2cccnc2)ccc2cncc(C(F)(F)F)c12, C15H10F3N5O (calculated, isolated molecules, Å, at the energy minimum)

34
C15H10F3N5O
N 4.4620 2.1145 -1.4839
N 0.8865 -1.4965 -0.4466
C -4.8075 -2.0440 1.1622
H 5.4881 0.3318 -1.5400
C -0.1059 0.6538 0.0915
C -0.0788 2.0677 0.1282
F 3.2935 -2.3379 -1.5473
H -2.8663 -2.0075 0.2167
H 3.2885 3.7660 -1.2123
C 3.8308 -1.4809 -0.6581
C 2.1857 1.9864 -0.7028
N -1.2651 -0.0942 0.4163
H -4.1695 1.5503 2.2023
C 3.3341 2.6846 -1.1437
H -5.0492 -3.0591 0.8830
F 3.4680 -1.8691 0.5605
O 0.6155 -1.7706 -1.8399
H 1.0702 3.7961 -0.3470
C 3.4837 -0.0322 -0.9213
C 0.9892 -0.0915 -0.3204
C -5.7200 -1.2879 1.8978
H 1.3648 -2.3187 -2.0885
C -4.3482 0.5239 1.9087
N -5.5081 -0.0244 2.2708
C 2.2128 0.5710 -0.6497
H -0.9593 2.5972 0.4566
C 1.0358 2.7157 -0.3076
C -3.3682 -0.1539 1.1882
F 5.1529 -1.6783 -0.7398
C 4.5254 0.7697 -1.3309
N -2.2004 0.5900 0.8944
C -3.6031 -1.4714 0.7958
H -6.6680 -1.7168 2.1948
H 0.0307 -1.7835 0.0121

Vibrational wavenumbers, cm⁻¹: 20, 30, 42, 52, 88, 98, 134, 138, 164, 183, 190, 203, 242, 259, 284, 292, 329, 351, 382, 386, 404, 421, 462, 491, 508, 520, 528, 556, 570, 591, 602, 620, 629, 661, 671, 713, 721, 737, 781, 806, 824, 832, 840, 880, 905, 935, 944, 949, 980, 982, 985, 997, 1010, 1039, 1056, 1080, 1118, 1124, 1137, 1166, 1186, 1198, 1214, 1228, 1235, 1254, 1271, 1279, 1335, 1352, 1363, 1378, 1407, 1420, 1436, 1455, 1478, 1499, 1513, 1518, 1546, 1617, 1622, 1625, 1632, 1663, 3155, 3180, 3183, 3187, 3204, 3220, 3229, 3230, 3521, 3822
Zero-point energy: 630 kJ/mol
Entropy at 298.15 K (vibrations below 60 cm^-1 counted as 60): 593.3 J/(mol K)
Rotational constants (GHz): 0.529, 0.118, 0.101